Computed bond strengths (gas phase, 298.15 K, from a machine-learned potential, ±2 kJ/mol)

CCN=C(CC#N)OC

bond: radicals formed, bond dissociation enthalpy (kJ/mol)
C-C: methyl radical ([CH3]) + [CH2]N=C(CC#N)OC, 333
C-N: ethyl radical ([CH2]C) + COC(=[N])CC#N, 341
C-C: CCN=[C]OC + [CH2]C#N, 354
C-C: [CH2]C(=NCC)OC + [C]#N, 467
C-O: CCN=[C]CC#N + methoxy radical (C[O]), 404
C-O: CCN=C([O])CC#N + methyl radical ([CH3]), 304
C-H: [CH2]CN=C(CC#N)OC + hydrogen atom ([H]), 428
C-H: C[CH]N=C(CC#N)OC + hydrogen atom ([H]), 366
C-H: CCN=C([CH]C#N)OC + hydrogen atom ([H]), 372
C-H: [CH2]OC(CC#N)=NCC + hydrogen atom ([H]), 416

CCN=C(CC(F)F)OC

C-C: methyl radical ([CH3]) + [CH2]N=C(CC(F)F)OC, 333
C-N: ethyl radical ([CH2]C) + COC(=[N])CC(F)F, 338
C-C: CCN=[C]OC + [CH2]C(F)F, 397
C-C: [CH2]C(=NCC)OC + F[CH]F, 369
C-F: CCN=C(C[CH]F)OC + fluorine atom ([F]), 507
C-O: CCN=[C]CC(F)F + methoxy radical (C[O]), 405
C-O: CCN=C([O])CC(F)F + methyl radical ([CH3]), 302
C-H: [CH2]CN=C(CC(F)F)OC + hydrogen atom ([H]), 428
C-H: C[CH]N=C(CC(F)F)OC + hydrogen atom ([H]), 366
C-H: CCN=C([CH]C(F)F)OC + hydrogen atom ([H]), 400
C-H: CCN=C(C[C](F)F)OC + hydrogen atom ([H]), 429
C-H: [CH2]OC(CC(F)F)=NCC + hydrogen atom ([H]), 415

CCN=C(COC(C)=O)OC

C-C: methyl radical ([CH3]) + [CH2]N=C(COC(C)=O)OC, 332
C-N: ethyl radical ([CH2]C) + COC(=[N])COC(C)=O, 336
C-C: CCN=[C]OC + [CH2]OC(C)=O, 377
C-O: [CH2]C(=NCC)OC + CC([O])=O, 330
C-O: CCN=C(C[O])OC + acetyl radical (C[C]=O), 415
C-C: CCN=C(CO[C]=O)OC + methyl radical ([CH3]), 397
C-O: CCN=[C]COC(C)=O + methoxy radical (C[O]), 394
C-O: CCN=C([O])COC(C)=O + methyl radical ([CH3]), 291
C-H: [CH2]CN=C(COC(C)=O)OC + hydrogen atom ([H]), 427
C-H: C[CH]N=C(COC(C)=O)OC + hydrogen atom ([H]), 367
C-H: CCN=C([CH]OC(C)=O)OC + hydrogen atom ([H]), 379
C-H: [CH2]C(=O)OCC(=NCC)OC + hydrogen atom ([H]), 413
C-H: [CH2]OC(COC(C)=O)=NCC + hydrogen atom ([H]), 414

CN=C(CC(F)F)OC

C-N: methyl radical ([CH3]) + COC(=[N])CC(F)F, 334
C-C: CN=[C]OC + [CH2]C(F)F, 396
C-C: [CH2]C(=NC)OC + F[CH]F, 368
C-F: CN=C(C[CH]F)OC + fluorine atom ([F]), 508
C-O: CN=[C]CC(F)F + methoxy radical (C[O]), 399
C-O: CN=C([O])CC(F)F + methyl radical ([CH3]), 300
C-H: [CH2]N=C(CC(F)F)OC + hydrogen atom ([H]), 375
C-H: CN=C([CH]C(F)F)OC + hydrogen atom ([H]), 399
C-H: CN=C(C[C](F)F)OC + hydrogen atom ([H]), 429
C-H: [CH2]OC(CC(F)F)=NC + hydrogen atom ([H]), 415

CN=C(CC1CO1)OC

C-N: methyl radical ([CH3]) + COC(=[N])CC1CO1, 331
C-C: CN=[C]OC + [CH2]C1CO1, 380
C-C: [CH2]C(=NC)OC + [CH]1CO1, 372
C-O: CN=[C]CC1CO1 + methoxy radical (C[O]), 398
C-O: CN=C([O])CC1CO1 + methyl radical ([CH3]), 301
C-H: [CH2]N=C(CC1CO1)OC + hydrogen atom ([H]), 375
C-H: CN=C([CH]C1CO1)OC + hydrogen atom ([H]), 386
C-H: CN=C(C[C]1CO1)OC + hydrogen atom ([H]), 428
C-H: CN=C(CC1[CH]O1)OC + hydrogen atom ([H]), 434
C-H: [CH2]OC(CC1CO1)=NC + hydrogen atom ([H]), 413

CN=C(CCOC)OC

C-N: methyl radical ([CH3]) + COCCC(=[N])OC, 332
C-C: CN=[C]OC + [CH2]COC, 394
C-C: [CH2]C(=NC)OC + [CH2]OC, 334
C-O: [CH2]CC(=NC)OC + methoxy radical (C[O]), 362
C-O: CN=C(CC[O])OC + methyl radical ([CH3]), 352
C-O: CN=[C]CCOC + methoxy radical (C[O]), 401
C-O: CN=C([O])CCOC + methyl radical ([CH3]), 302
C-H: [CH2]N=C(CCOC)OC + hydrogen atom ([H]), 375
C-H: CN=C([CH]COC)OC + hydrogen atom ([H]), 388
C-H: CN=C(C[CH]OC)OC + hydrogen atom ([H]), 399
C-H: [CH2]OCCC(=NC)OC + hydrogen atom ([H]), 404
C-H: [CH2]OC(CCOC)=NC + hydrogen atom ([H]), 413